Computed geometry (gas phase, Å, at the energy minimum)

Cc1cc(C)c(C)c(CO)c1, C10H14O:

Rotational constants (GHz): 1.362, 0.972, 0.597

25
Cc1cc(C)c(C)c(CO)c1 C10H14O
H 0.2036 0.3905 3.0991
H -1.4834 2.3069 -1.7621
H 1.9965 -3.0925 -1.2462
C 1.0133 -2.8014 -1.6119
H -0.7424 -0.9423 -2.5356
C -0.4432 0.7484 0.3929
C 0.5256 -1.5580 -0.9234
H -0.4750 2.1801 2.0099
H -2.7949 1.4149 -1.0146
H 1.6738 -1.8668 0.8591
H -0.8534 2.8566 0.4378
H 1.5712 -0.6644 2.7605
C -1.8821 1.3042 -1.6012
H -2.1493 0.8868 -2.5695
H -2.0509 1.8781 1.2632
C -0.3954 -0.7124 -1.5346
H 1.0788 -2.6547 -2.6887
C 1.0139 0.2024 2.3965
C -0.9808 1.9787 1.0718
O 1.8300 1.3698 2.4385
C 0.9553 -1.2283 0.3573
H 2.4565 1.3080 1.7143
C -0.8847 0.4263 -0.8989
H 0.3334 -3.6355 -1.4335
C 0.4838 -0.0952 1.0195

NC(=O)[C@@]1(Cl)CCNC1, C5H9ClN2O:

Rotational constants (GHz): 1.825, 1.366, 0.969

18
NC(=O)[C@@]1(Cl)CCNC1 C5H9ClN2O
H 0.3783 -1.5927 2.3819
H 1.8682 -1.2284 0.0445
Cl 0.6121 -0.5530 -2.2232
H 1.4867 0.1202 1.1257
H 0.0533 -2.5431 0.9306
C 0.0957 -1.5306 1.3344
C 0.1533 -0.0205 -0.5669
C 1.0611 -0.6641 0.5039
N -1.2259 -0.9230 1.1874
H -1.4554 -1.4395 -0.8178
H 0.6957 1.8436 -2.3706
C 0.1458 1.4974 -0.4224
H -1.2451 -0.0670 1.7311
C -1.2691 -0.5521 -0.2132
H 0.4114 3.2520 -1.3843
O -0.1572 1.9629 0.6643
N 0.4365 2.2553 -1.4951
H -2.0456 0.1827 -0.4103